Geometry and vibrations of CC/C=C/[C@H](C=O)Oc1ccccc1, C12H14O2 (computed, gas phase, Å, at the energy minimum)

28
CC/C=C/[C@H](C=O)Oc1ccccc1 C12H14O2
C -2.76 -1.63 1.22
C -2.51 -1.77 -0.28
C -1.23 -1.10 -0.69
C -1.15 -0.07 -1.52
C 0.13 0.60 -1.92
C 0.37 0.33 -3.40
O -0.24 0.89 -4.27
O 1.27 0.10 -1.25
C 1.53 0.57 0.01
C 2.75 0.16 0.55
C 3.12 0.57 1.82
C 2.27 1.40 2.56
C 1.06 1.80 2.01
C 0.68 1.39 0.74
H -1.94 -2.06 1.79
H -2.85 -0.59 1.50
H -3.68 -2.15 1.51
H -3.34 -1.34 -0.85
H -2.46 -2.83 -0.54
H -0.32 -1.48 -0.23
H -2.04 0.32 -2.00
H 0.05 1.68 -1.80
H 1.14 -0.44 -3.61
H 3.40 -0.48 -0.04
H 4.06 0.26 2.23
H 2.56 1.73 3.55
H 0.40 2.44 2.58
H -0.28 1.69 0.34

Harmonic vibrations (cm^-1): 28, 41, 59, 67, 100, 118, 133, 176, 221, 253, 265, 328, 345, 403, 419, 454, 513, 542, 598, 620, 687, 702, 764, 774, 826, 832, 839, 902, 905, 930, 978, 997, 1000, 1014, 1018, 1045, 1049, 1094, 1104, 1105, 1144, 1167, 1172, 1195, 1267, 1275, 1290, 1316, 1326, 1328, 1346, 1359, 1370, 1401, 1415, 1491, 1492, 1506, 1513, 1532, 1638, 1650, 1721, 1788, 2959, 3031, 3034, 3040, 3078, 3117, 3122, 3151, 3158, 3185, 3191, 3204, 3212, 3220
Zero-point energy: 145.3 kcal/mol
Entropy at 298.15 K (vibrations below 60 cm^-1 counted as 60): 498.5 J/(mol K)
Rotational constants (GHz): 0.772, 0.489, 0.338